Relaxed molecules: computed positions (Å); atoms in no particular order

| atom | x (Å) | y (Å) | z (Å) |
| --- | --- | --- | --- |
| H1 | -0.945 | 0.074 | -2.457 |
| C2 | 0.486 | -2.042 | -0.618 |
| O3 | 0.474 | 1.473 | 1.568 |
| C4 | 0.283 | 2.600 | -0.572 |
| H5 | -1.465 | 2.392 | -1.803 |
| H6 | 0.239 | 4.141 | 0.981 |
| H7 | -1.597 | 0.413 | -0.125 |
| C8 | -0.410 | 2.116 | -1.844 |
| C9 | -0.131 | -1.098 | 0.195 |
| C10 | -0.829 | 4.937 | -0.764 |
| H11 | 0.069 | -5.638 | 1.779 |
| C12 | -0.030 | -2.684 | 2.021 |
| H13 | -0.925 | 4.800 | -1.834 |
| H14 | 1.359 | 2.709 | -0.739 |
| C15 | -0.267 | 0.592 | -1.783 |
| C16 | -0.224 | 3.877 | 0.038 |
| H17 | -0.793 | 5.960 | -0.416 |
| H18 | 1.692 | -5.478 | 1.115 |
| H19 | -0.853 | -0.716 | 2.180 |
| H20 | 0.022 | 2.539 | -2.749 |
| H21 | 0.694 | -1.817 | -1.655 |
| H22 | -0.231 | -2.924 | 3.058 |
| H23 | 1.324 | -4.010 | -0.770 |
| C24 | 0.843 | -3.293 | -0.117 |
| C25 | 0.131 | 1.436 | 0.413 |
| H26 | 1.345 | -4.924 | 2.754 |
| C27 | -0.525 | 0.261 | -0.314 |
| C28 | -0.387 | -1.439 | 1.527 |
| O29 | -1.642 | 4.060 | 0.025 |
| C30 | 0.590 | -3.635 | 1.207 |
| C31 | 0.947 | -4.993 | 1.742 |
| H32 | 0.755 | 0.311 | -2.050 |

Bonds of each atom but hydrogen, with their lengths:
C2: C9 1.390, H21 1.081, C24 1.394
O3: C25 1.205
C4: C8 1.527, H14 1.094, C16 1.503, C25 1.532
C8: C4 1.527, H5 1.091, C15 1.532, H20 1.088
C9: C2 1.390, C27 1.504, C28 1.399
C10: H13 1.083, C16 1.460, H17 1.081, O29 1.433
C12: H22 1.083, C28 1.386, C30 1.397
C15: H1 1.087, C8 1.532, C27 1.528, H32 1.093
C16: C4 1.503, H6 1.083, C10 1.460, O29 1.430
C24: C2 1.394, H23 1.083, C30 1.391
C25: O3 1.205, C4 1.532, C27 1.530
C27: H7 1.099, C9 1.504, C15 1.528, C25 1.530
C28: C9 1.399, C12 1.386, H19 1.080
O29: C10 1.433, C16 1.430
C30: C12 1.397, C24 1.391, C31 1.503
C31: H11 1.090, H18 1.088, H26 1.090, C30 1.503

Double bond: O3=C25
Aromatic bonds: C2:C9, C2:C24, C9:C28, C12:C28, C12:C30, C24:C30

SMILES: Cc1ccc([C@@H]2CC[C@@H]([C@H]3CO3)C2=O)cc1

Atoms in the order of the SMILES: C31, C30, C12, C28, C9, C27, C15, C8, C4, C16, C10, O29, C25, O3, C2, C24

| atom | x (Å) | y (Å) | z (Å) |
| --- | --- | --- | --- |
| H1 | -1.005 | 1.650 | 1.084 |
| O2 | 0.026 | -0.889 | 1.047 |
| C3 | 1.825 | 0.915 | 3.609 |
| H4 | 0.432 | 0.877 | -0.721 |
| C5 | -0.211 | 1.429 | 1.781 |
| O6 | -2.377 | 0.841 | -1.794 |
| H7 | 0.358 | -3.259 | -0.109 |
| C8 | -0.193 | 0.089 | -1.159 |
| C9 | 1.401 | -0.084 | 2.750 |
| H10 | -2.086 | -1.862 | -1.286 |
| C11 | 0.378 | 0.167 | 1.833 |
| C12 | -0.635 | 1.535 | -3.253 |
| C13 | -1.371 | -2.024 | -0.478 |
| H14 | 1.575 | 2.960 | 4.235 |
| H15 | 1.409 | -0.327 | -2.640 |
| H16 | -1.900 | -2.508 | 0.342 |
| C17 | 0.708 | -0.807 | -1.969 |
| H18 | -0.236 | 3.401 | 2.606 |
| H19 | -1.379 | 2.220 | -3.646 |
| C20 | 0.697 | -2.138 | -1.875 |
| H21 | 1.844 | -1.070 | 2.769 |
| H22 | 0.282 | 2.068 | -3.004 |
| H23 | 1.403 | -2.708 | -2.467 |
| H24 | 2.617 | 0.707 | 4.315 |
| H25 | -1.742 | -0.083 | 0.331 |
| H26 | -0.387 | 0.798 | -4.017 |
| C27 | 0.228 | 2.425 | 2.652 |
| H28 | -0.605 | -3.774 | -1.475 |
| C29 | 1.242 | 2.181 | 3.566 |
| C30 | -1.192 | 0.824 | -2.047 |
| C31 | -0.890 | -0.660 | -0.023 |
| C32 | -0.218 | -2.892 | -0.962 |

Bonds of each atom but hydrogen, with their lengths:
O2: C11 1.363, C31 1.427
C3: C9 1.384, H24 1.081, C29 1.394
C5: H1 1.079, C11 1.394, C27 1.394
O6: C30 1.212
C8: H4 1.097, C17 1.507, C30 1.525, C31 1.529
C9: C3 1.384, C11 1.397, H21 1.081
C11: O2 1.363, C5 1.394, C9 1.397
C12: H19 1.085, H22 1.089, H26 1.090, C30 1.507
C13: H10 1.091, H16 1.089, C31 1.516, C32 1.522
C17: C8 1.507, H15 1.083, C20 1.334
C20: C17 1.334, H23 1.083, C32 1.496
C27: C5 1.394, H18 1.082, C29 1.387
C29: C3 1.394, H14 1.079, C27 1.387
C30: O6 1.212, C8 1.525, C12 1.507
C31: O2 1.427, C8 1.529, C13 1.516, H25 1.088
C32: H7 1.093, C13 1.522, C20 1.496, H28 1.091

Double bonds: O6=C30, C17=C20
Aromatic bonds: C3:C9, C3:C29, C5:C11, C5:C27, C9:C11, C27:C29

SMILES: CC(=O)[C@@H]1C=CCC[C@H]1Oc1ccccc1

Atoms in the order of the SMILES: C12, C30, O6, C8, C17, C20, C32, C13, C31, O2, C11, C9, C3, C29, C27, C5

| atom | x (Å) | y (Å) | z (Å) |
| --- | --- | --- | --- |
| C1 | -1.023 | -0.702 | -0.721 |
| C2 | -0.135 | 0.388 | -0.362 |
| H3 | 0.897 | -2.672 | 2.970 |
| C4 | -0.322 | -2.145 | 1.130 |
| H5 | 1.308 | 2.226 | 0.324 |
| Cl6 | 2.045 | 2.749 | -1.839 |
| H7 | 0.255 | 3.420 | -0.497 |
| H8 | 0.509 | 0.248 | 0.512 |
| C9 | -1.099 | -1.854 | -0.027 |
| C10 | 0.324 | -2.426 | 2.110 |
| N11 | -0.121 | 1.463 | -1.054 |
| C12 | 0.788 | 2.480 | -0.601 |
| H13 | -1.643 | -0.553 | -1.593 |
| H14 | -1.785 | -2.624 | -0.351 |

Bonds of each atom but hydrogen, with their lengths:
C1: C2 1.451, C9 1.347, H13 1.080
C2: C1 1.451, H8 1.095, N11 1.279
C4: C9 1.424, C10 1.207
Cl6: C12 1.785
C9: C1 1.347, C4 1.424, H14 1.081
C10: H3 1.062, C4 1.207
N11: C2 1.279, C12 1.437
C12: H5 1.091, Cl6 1.785, H7 1.086, N11 1.437

Double bonds: C1=C9, C2=N11
Triple bond: C4#C10

SMILES: C#C/C=C\C=N\CCl

Atoms in the order of the SMILES: C10, C4, C9, C1, C2, N11, C12, Cl6

| atom | x (Å) | y (Å) | z (Å) |
| --- | --- | --- | --- |
| H1 | -2.006 | -1.292 | 1.034 |
| H2 | -1.689 | 1.577 | -1.637 |
| N3 | 1.483 | 0.541 | 5.061 |
| C4 | -0.416 | -0.207 | 0.087 |
| C5 | 0.571 | 0.178 | 2.661 |
| H6 | -0.557 | 2.046 | -3.734 |
| H7 | 0.214 | 0.365 | -3.714 |
| C8 | 1.026 | -1.771 | -1.917 |
| H9 | -1.134 | -0.943 | 3.323 |
| C10 | 1.260 | 0.705 | 1.565 |
| C11 | -1.044 | 0.835 | -2.093 |
| H12 | -1.934 | -0.878 | -1.234 |
| O13 | 2.117 | -2.191 | -1.920 |
| C14 | -0.424 | 1.096 | -3.240 |
| C15 | -0.609 | -0.539 | 2.471 |
| C16 | 1.079 | 0.379 | 3.988 |
| H17 | 2.172 | 1.261 | 1.724 |
| N18 | -0.127 | -1.430 | -2.017 |
| C19 | -1.095 | -0.730 | 1.184 |
| H20 | 1.286 | 0.931 | -0.563 |
| C21 | 0.762 | 0.514 | 0.287 |
| C22 | -0.934 | -0.448 | -1.317 |

Bonds of each atom but hydrogen, with their lengths:
N3: C16 1.158
C4: C19 1.392, C21 1.396, C22 1.516
C5: C10 1.398, C15 1.394, C16 1.435
C8: O13 1.169, N18 1.207
C10: C5 1.398, H17 1.080, C21 1.385
C11: H2 1.084, C14 1.330, C22 1.503
O13: C8 1.169
C14: H6 1.079, H7 1.080, C11 1.330
C15: C5 1.394, H9 1.079, C19 1.389
C16: N3 1.158, C5 1.435
N18: C8 1.207, C22 1.451
C19: H1 1.081, C4 1.392, C15 1.389
C21: C4 1.396, C10 1.385, H20 1.082
C22: C4 1.516, C11 1.503, H12 1.092, N18 1.451

Double bonds: C8=O13, C8=N18, C11=C14
Triple bond: N3#C16
Aromatic bonds: C4:C19, C4:C21, C5:C10, C5:C15, C10:C21, C15:C19

SMILES: C=C[C@@H](N=C=O)c1ccc(C#N)cc1

Atoms in the order of the SMILES: C14, C11, C22, N18, C8, O13, C4, C21, C10, C5, C16, N3, C15, C19